Computed effects of one substituent (isolated molecules, 298.15 K, ±2 kJ/mol)

Bond dissociation enthalpy:

{"substituent": "dimethylamino", "molecule": "C#Cc1ccc2ccc(N(C)C)cc2n1", "product": "C#Cc1c[c]c2ccc(N(C)C)cc2n1 + [H]", "bond_dissociation_enthalpy_kj_per_mol": 470.3}
{"substituent": "amino", "molecule": "C#Cc1ccc2ccc(N)cc2n1", "product": "C#Cc1c[c]c2ccc(N)cc2n1 + [H]", "bond_dissociation_enthalpy_kj_per_mol": 470.5}
{"substituent": "cyclopropyl", "molecule": "C#Cc1ccc2ccc(C3CC3)cc2n1", "product": "C#Cc1c[c]c2ccc(C3CC3)cc2n1 + [H]", "bond_dissociation_enthalpy_kj_per_mol": 471.0}
{"substituent": "ethyl", "molecule": "C#Cc1ccc2ccc(CC)cc2n1", "product": "C#Cc1c[c]c2ccc(CC)cc2n1 + [H]", "bond_dissociation_enthalpy_kj_per_mol": 471.1}
{"substituent": "isopropyl", "molecule": "C#Cc1ccc2ccc(C(C)C)cc2n1", "product": "C#Cc1c[c]c2ccc(C(C)C)cc2n1 + [H]", "bond_dissociation_enthalpy_kj_per_mol": 471.1}
{"substituent": "methyl", "molecule": "C#Cc1ccc2ccc(C)cc2n1", "product": "C#Cc1c[c]c2ccc(C)cc2n1 + [H]", "bond_dissociation_enthalpy_kj_per_mol": 471.1}
{"substituent": "methoxy", "molecule": "C#Cc1ccc2ccc(OC)cc2n1", "product": "C#Cc1c[c]c2ccc(OC)cc2n1 + [H]", "bond_dissociation_enthalpy_kj_per_mol": 471.1}
{"substituent": "tert-butyl", "molecule": "C#Cc1ccc2ccc(C(C)(C)C)cc2n1", "product": "C#Cc1c[c]c2ccc(C(C)(C)C)cc2n1 + [H]", "bond_dissociation_enthalpy_kj_per_mol": 471.1}
{"substituent": "aminomethyl", "molecule": "C#Cc1ccc2ccc(CN)cc2n1", "product": "C#Cc1c[c]c2ccc(CN)cc2n1 + [H]", "bond_dissociation_enthalpy_kj_per_mol": 471.2}
{"substituent": "phenyl", "molecule": "C#Cc1ccc2ccc(-c3ccccc3)cc2n1", "product": "C#Cc1c[c]c2ccc(-c3ccccc3)cc2n1 + [H]", "bond_dissociation_enthalpy_kj_per_mol": 471.3}
{"substituent": "hydroxy", "molecule": "C#Cc1ccc2ccc(O)cc2n1", "product": "C#Cc1c[c]c2ccc(O)cc2n1 + [H]", "bond_dissociation_enthalpy_kj_per_mol": 471.3}
{"substituent": "H", "molecule": "C#Cc1ccc2ccccc2n1", "product": "C#Cc1c[c]c2ccccc2n1 + [H]", "bond_dissociation_enthalpy_kj_per_mol": 471.4}
{"substituent": "methylthio", "molecule": "C#Cc1ccc2ccc(SC)cc2n1", "product": "C#Cc1c[c]c2ccc(SC)cc2n1 + [H]", "bond_dissociation_enthalpy_kj_per_mol": 471.4}
{"substituent": "vinyl", "molecule": "C#Cc1ccc2ccc(C=C)cc2n1", "product": "C#Cc1c[c]c2ccc(C=C)cc2n1 + [H]", "bond_dissociation_enthalpy_kj_per_mol": 471.5}
{"substituent": "hydroxymethyl", "molecule": "C#Cc1ccc2ccc(CO)cc2n1", "product": "C#Cc1c[c]c2ccc(CO)cc2n1 + [H]", "bond_dissociation_enthalpy_kj_per_mol": 471.6}
{"substituent": "acetamido", "molecule": "C#Cc1ccc2ccc(NC(C)=O)cc2n1", "product": "C#Cc1c[c]c2ccc(NC(C)=O)cc2n1 + [H]", "bond_dissociation_enthalpy_kj_per_mol": 471.7}
{"substituent": "mercapto", "molecule": "C#Cc1ccc2ccc(S)cc2n1", "product": "C#Cc1c[c]c2ccc(S)cc2n1 + [H]", "bond_dissociation_enthalpy_kj_per_mol": 471.7}
{"substituent": "acetoxy", "molecule": "C#Cc1ccc2ccc(OC(C)=O)cc2n1", "product": "C#Cc1c[c]c2ccc(OC(C)=O)cc2n1 + [H]", "bond_dissociation_enthalpy_kj_per_mol": 471.9}
{"substituent": "fluoro", "molecule": "C#Cc1ccc2ccc(F)cc2n1", "product": "C#Cc1c[c]c2ccc(F)cc2n1 + [H]", "bond_dissociation_enthalpy_kj_per_mol": 471.9}
{"substituent": "ethynyl", "molecule": "C#Cc1ccc2ccc(C#C)nc2c1", "product": "C#Cc1ccc2[c]cc(C#C)nc2c1 + [H]", "bond_dissociation_enthalpy_kj_per_mol": 472.0}
{"substituent": "chloro", "molecule": "C#Cc1ccc2ccc(Cl)cc2n1", "product": "C#Cc1c[c]c2ccc(Cl)cc2n1 + [H]", "bond_dissociation_enthalpy_kj_per_mol": 472.1}
{"substituent": "methoxycarbonyl", "molecule": "C#Cc1ccc2ccc(C(=O)OC)cc2n1", "product": "C#Cc1c[c]c2ccc(C(=O)OC)cc2n1 + [H]", "bond_dissociation_enthalpy_kj_per_mol": 472.1}
{"substituent": "bromo", "molecule": "C#Cc1ccc2ccc(Br)cc2n1", "product": "C#Cc1c[c]c2ccc(Br)cc2n1 + [H]", "bond_dissociation_enthalpy_kj_per_mol": 472.3}
{"substituent": "carbamoyl", "molecule": "C#Cc1ccc2ccc(C(N)=O)cc2n1", "product": "C#Cc1c[c]c2ccc(C(N)=O)cc2n1 + [H]", "bond_dissociation_enthalpy_kj_per_mol": 472.4}
{"substituent": "acetyl", "molecule": "C#Cc1ccc2ccc(C(C)=O)cc2n1", "product": "C#Cc1c[c]c2ccc(C(C)=O)cc2n1 + [H]", "bond_dissociation_enthalpy_kj_per_mol": 472.4}
{"substituent": "carboxy", "molecule": "C#Cc1ccc2ccc(C(=O)O)cc2n1", "product": "C#Cc1c[c]c2ccc(C(=O)O)cc2n1 + [H]", "bond_dissociation_enthalpy_kj_per_mol": 472.4}
{"substituent": "formyl", "molecule": "C#Cc1ccc2ccc(C=O)cc2n1", "product": "C#Cc1c[c]c2ccc(C=O)cc2n1 + [H]", "bond_dissociation_enthalpy_kj_per_mol": 472.7}
{"substituent": "trifluoromethyl", "molecule": "C#Cc1ccc2ccc(C(F)(F)F)cc2n1", "product": "C#Cc1c[c]c2ccc(C(F)(F)F)cc2n1 + [H]", "bond_dissociation_enthalpy_kj_per_mol": 472.8}
{"substituent": "methylsulfonyl", "molecule": "C#Cc1ccc2ccc(S(C)(=O)=O)cc2n1", "product": "C#Cc1c[c]c2ccc(S(C)(=O)=O)cc2n1 + [H]", "bond_dissociation_enthalpy_kj_per_mol": 472.8}
{"substituent": "cyano", "molecule": "C#Cc1ccc2ccc(C#N)cc2n1", "product": "C#Cc1c[c]c2ccc(C#N)cc2n1 + [H]", "bond_dissociation_enthalpy_kj_per_mol": 473.2}
{"substituent": "nitro", "molecule": "C#Cc1ccc2ccc([N+](=O)[O-])cc2n1", "product": "C#Cc1c[c]c2ccc([N+](=O)[O-])cc2n1 + [H]", "bond_dissociation_enthalpy_kj_per_mol": 473.3}

{"substituent": "acetoxy", "molecule": "CC(=O)OC(O)NC(=O)c1ccccc1", "product": "CC(=O)OC(O)NC(=O)c1c[c]ccc1 + [H]", "bond_dissociation_enthalpy_kj_per_mol": 469.3}
{"substituent": "benzyl", "molecule": "O=C(NC(O)Cc1ccccc1)c1ccccc1", "product": "O=C(NC(O)Cc1ccccc1)c1c[c]ccc1 + [H]", "bond_dissociation_enthalpy_kj_per_mol": 470.7}
{"substituent": "aminomethyl", "molecule": "NCC(O)NC(=O)c1ccccc1", "product": "NCC(O)NC(=O)c1c[c]ccc1 + [H]", "bond_dissociation_enthalpy_kj_per_mol": 471.9}
{"substituent": "cyclopropyl", "molecule": "O=C(NC(O)C1CC1)c1ccccc1", "product": "O=C(NC(O)C1CC1)c1c[c]ccc1 + [H]", "bond_dissociation_enthalpy_kj_per_mol": 472.1}
{"substituent": "dimethylamino", "molecule": "CN(C)C(O)NC(=O)c1ccccc1", "product": "CN(C)C(O)NC(=O)c1c[c]ccc1 + [H]", "bond_dissociation_enthalpy_kj_per_mol": 472.1}
{"substituent": "tert-butyl", "molecule": "CC(C)(C)C(O)NC(=O)c1ccccc1", "product": "CC(C)(C)C(O)NC(=O)c1c[c]ccc1 + [H]", "bond_dissociation_enthalpy_kj_per_mol": 472.2}
{"substituent": "isopropyl", "molecule": "CC(C)C(O)NC(=O)c1ccccc1", "product": "CC(C)C(O)NC(=O)c1c[c]ccc1 + [H]", "bond_dissociation_enthalpy_kj_per_mol": 472.2}
{"substituent": "ethyl", "molecule": "CCC(O)NC(=O)c1ccccc1", "product": "CCC(O)NC(=O)c1c[c]ccc1 + [H]", "bond_dissociation_enthalpy_kj_per_mol": 472.3}
{"substituent": "amino", "molecule": "NC(O)NC(=O)c1ccccc1", "product": "NC(O)NC(=O)c1c[c]ccc1 + [H]", "bond_dissociation_enthalpy_kj_per_mol": 472.3}
{"substituent": "hydroxymethyl", "molecule": "O=C(NC(O)CO)c1ccccc1", "product": "O=C(NC(O)CO)c1c[c]ccc1 + [H]", "bond_dissociation_enthalpy_kj_per_mol": 472.4}
{"substituent": "acetyl", "molecule": "CC(=O)C(O)NC(=O)c1ccccc1", "product": "CC(=O)C(O)NC(=O)c1c[c]ccc1 + [H]", "bond_dissociation_enthalpy_kj_per_mol": 472.4}
{"substituent": "methyl", "molecule": "CC(O)NC(=O)c1ccccc1", "product": "CC(O)NC(=O)c1c[c]ccc1 + [H]", "bond_dissociation_enthalpy_kj_per_mol": 472.4}
{"substituent": "acetamido", "molecule": "CC(=O)NC(O)NC(=O)c1ccccc1", "product": "CC(=O)NC(O)NC(=O)c1c[c]ccc1 + [H]", "bond_dissociation_enthalpy_kj_per_mol": 472.4}
{"substituent": "H", "molecule": "O=C(NCO)c1ccccc1", "product": "O=C(NCO)c1c[c]ccc1 + [H]", "bond_dissociation_enthalpy_kj_per_mol": 472.4}
{"substituent": "methoxycarbonyl", "molecule": "COC(=O)C(O)NC(=O)c1ccccc1", "product": "COC(=O)C(O)NC(=O)c1c[c]ccc1 + [H]", "bond_dissociation_enthalpy_kj_per_mol": 472.4}
{"substituent": "phenyl", "molecule": "O=C(NC(O)c1ccccc1)c1ccccc1", "product": "O=C(NC(O)c1ccccc1)c1c[c]ccc1 + [H]", "bond_dissociation_enthalpy_kj_per_mol": 472.5}
{"substituent": "vinyl", "molecule": "C=CC(O)NC(=O)c1ccccc1", "product": "C=CC(O)NC(=O)c1c[c]ccc1 + [H]", "bond_dissociation_enthalpy_kj_per_mol": 472.6}
{"substituent": "formyl", "molecule": "O=CC(O)NC(=O)c1ccccc1", "product": "O=CC(O)NC(=O)c1c[c]ccc1 + [H]", "bond_dissociation_enthalpy_kj_per_mol": 472.6}
{"substituent": "ethynyl", "molecule": "C#CC(O)NC(=O)c1ccccc1", "product": "C#CC(O)NC(=O)c1c[c]ccc1 + [H]", "bond_dissociation_enthalpy_kj_per_mol": 472.6}
{"substituent": "methylthio", "molecule": "CSC(O)NC(=O)c1ccccc1", "product": "CSC(O)NC(=O)c1c[c]ccc1 + [H]", "bond_dissociation_enthalpy_kj_per_mol": 472.7}
{"substituent": "methoxy", "molecule": "COC(O)NC(=O)c1ccccc1", "product": "COC(O)NC(=O)c1c[c]ccc1 + [H]", "bond_dissociation_enthalpy_kj_per_mol": 472.7}
{"substituent": "carbamoyl", "molecule": "NC(=O)C(O)NC(=O)c1ccccc1", "product": "NC(=O)C(O)NC(=O)c1c[c]ccc1 + [H]", "bond_dissociation_enthalpy_kj_per_mol": 472.8}
{"substituent": "methylsulfonyl", "molecule": "CS(=O)(=O)C(O)NC(=O)c1ccccc1", "product": "CS(=O)(=O)C(O)NC(=O)c1c[c]ccc1 + [H]", "bond_dissociation_enthalpy_kj_per_mol": 473.0}
{"substituent": "mercapto", "molecule": "O=C(NC(O)S)c1ccccc1", "product": "O=C(NC(O)S)c1c[c]ccc1 + [H]", "bond_dissociation_enthalpy_kj_per_mol": 473.0}
{"substituent": "hydroxy", "molecule": "O=C(NC(O)O)c1ccccc1", "product": "O=C(NC(O)O)c1c[c]ccc1 + [H]", "bond_dissociation_enthalpy_kj_per_mol": 473.1}
{"substituent": "trifluoromethyl", "molecule": "O=C(NC(O)C(F)(F)F)c1ccccc1", "product": "O=C(NC(O)C(F)(F)F)c1c[c]ccc1 + [H]", "bond_dissociation_enthalpy_kj_per_mol": 473.2}
{"substituent": "chloro", "molecule": "O=C(NC(O)Cl)c1ccccc1", "product": "O=C(NC(O)Cl)c1c[c]ccc1 + [H]", "bond_dissociation_enthalpy_kj_per_mol": 473.5}
{"substituent": "cyano", "molecule": "N#CC(O)NC(=O)c1ccccc1", "product": "N#CC(O)NC(=O)c1c[c]ccc1 + [H]", "bond_dissociation_enthalpy_kj_per_mol": 473.5}
{"substituent": "bromo", "molecule": "O=C(NC(O)Br)c1ccccc1", "product": "O=C(NC(O)Br)c1c[c]ccc1 + [H]", "bond_dissociation_enthalpy_kj_per_mol": 473.6}
{"substituent": "nitro", "molecule": "O=C(NC(O)[N+](=O)[O-])c1ccccc1", "product": "O=C(NC(O)[N+](=O)[O-])c1c[c]ccc1 + [H]", "bond_dissociation_enthalpy_kj_per_mol": 473.9}
{"substituent": "fluoro", "molecule": "O=C(NC(O)F)c1ccccc1", "product": "O=C(NC(O)F)c1c[c]ccc1 + [H]", "bond_dissociation_enthalpy_kj_per_mol": 474.1}
{"substituent": "carboxy", "molecule": "O=C(NC(O)C(=O)O)c1ccccc1", "product": "O=C(NC(O)C(=O)O)c1c[c]ccc1 + [H]", "bond_dissociation_enthalpy_kj_per_mol": 475.4}

Proton affinity:

{"substituent": "nitro", "molecule": "COC(=O)c1cncc([N+](=O)[O-])c1", "product": "COC(=O)c1c[nH+]cc([N+](=O)[O-])c1", "proton_affinity_kj_per_mol": 871.2}
{"substituent": "cyano", "molecule": "COC(=O)c1cncc(C#N)c1", "product": "COC(=O)c1c[nH+]cc(C#N)c1", "proton_affinity_kj_per_mol": 872.7}
{"substituent": "trifluoromethyl", "molecule": "COC(=O)c1cncc(C(F)(F)F)c1", "product": "COC(=O)c1c[nH+]cc(C(F)(F)F)c1", "proton_affinity_kj_per_mol": 889.7}
{"substituent": "methylsulfonyl", "molecule": "COC(=O)c1cncc(S(C)(=O)=O)c1", "product": "COC(=O)c1c[nH+]cc(S(C)(=O)=O)c1", "proton_affinity_kj_per_mol": 893.6}
{"substituent": "fluoro", "molecule": "COC(=O)c1cncc(F)c1", "product": "COC(=O)c1c[nH+]cc(F)c1", "proton_affinity_kj_per_mol": 898.2}
{"substituent": "formyl", "molecule": "COC(=O)c1cncc(C=O)c1", "product": "COC(=O)c1c[nH+]cc(C=O)c1", "proton_affinity_kj_per_mol": 900.3}
{"substituent": "chloro", "molecule": "COC(=O)c1cncc(Cl)c1", "product": "COC(=O)c1c[nH+]cc(Cl)c1", "proton_affinity_kj_per_mol": 902.4}
{"substituent": "bromo", "molecule": "COC(=O)c1cncc(Br)c1", "product": "COC(=O)c1c[nH+]cc(Br)c1", "proton_affinity_kj_per_mol": 904.7}
{"substituent": "carboxy", "molecule": "COC(=O)c1cncc(C(=O)O)c1", "product": "COC(=O)c1c[nH+]cc(C(=O)O)c1", "proton_affinity_kj_per_mol": 908.0}
{"substituent": "acetyl", "molecule": "COC(=O)c1cncc(C(C)=O)c1", "product": "COC(=O)c1c[nH+]cc(C(C)=O)c1", "proton_affinity_kj_per_mol": 915.0}
{"substituent": "ethynyl", "molecule": "C#Cc1cncc(C(=O)OC)c1", "product": "C#Cc1c[nH+]cc(C(=O)OC)c1", "proton_affinity_kj_per_mol": 916.8}
{"substituent": "carbamoyl", "molecule": "COC(=O)c1cncc(C(N)=O)c1", "product": "COC(=O)c1c[nH+]cc(C(N)=O)c1", "proton_affinity_kj_per_mol": 917.3}
{"substituent": "methoxycarbonyl", "molecule": "COC(=O)c1cncc(C(=O)OC)c1", "product": "COC(=O)c1c[nH+]cc(C(=O)OC)c1", "proton_affinity_kj_per_mol": 918.9}
{"substituent": "mercapto", "molecule": "COC(=O)c1cncc(S)c1", "product": "COC(=O)c1c[nH+]cc(S)c1", "proton_affinity_kj_per_mol": 919.6}
{"substituent": "H", "molecule": "COC(=O)c1cccnc1", "product": "COC(=O)c1ccc[nH+]c1", "proton_affinity_kj_per_mol": 923.1}
{"substituent": "hydroxy", "molecule": "COC(=O)c1cncc(O)c1", "product": "COC(=O)c1c[nH+]cc(O)c1", "proton_affinity_kj_per_mol": 925.0}
{"substituent": "acetoxy", "molecule": "COC(=O)c1cncc(OC(C)=O)c1", "product": "COC(=O)c1c[nH+]cc(OC(C)=O)c1", "proton_affinity_kj_per_mol": 928.8}
{"substituent": "vinyl", "molecule": "C=Cc1cncc(C(=O)OC)c1", "product": "C=Cc1c[nH+]cc(C(=O)OC)c1", "proton_affinity_kj_per_mol": 932.0}
{"substituent": "methylthio", "molecule": "COC(=O)c1cncc(SC)c1", "product": "COC(=O)c1c[nH+]cc(SC)c1", "proton_affinity_kj_per_mol": 934.0}
{"substituent": "methyl", "molecule": "COC(=O)c1cncc(C)c1", "product": "COC(=O)c1c[nH+]cc(C)c1", "proton_affinity_kj_per_mol": 936.2}
{"substituent": "methoxy", "molecule": "COC(=O)c1cncc(OC)c1", "product": "COC(=O)c1c[nH+]cc(OC)c1", "proton_affinity_kj_per_mol": 936.3}
{"substituent": "ethyl", "molecule": "CCc1cncc(C(=O)OC)c1", "product": "CCc1c[nH+]cc(C(=O)OC)c1", "proton_affinity_kj_per_mol": 939.2}
{"substituent": "phenyl", "molecule": "COC(=O)c1cncc(-c2ccccc2)c1", "product": "COC(=O)c1c[nH+]cc(-c2ccccc2)c1", "proton_affinity_kj_per_mol": 940.6}
{"substituent": "isopropyl", "molecule": "COC(=O)c1cncc(C(C)C)c1", "product": "COC(=O)c1c[nH+]cc(C(C)C)c1", "proton_affinity_kj_per_mol": 942.3}
{"substituent": "cyclopropyl", "molecule": "COC(=O)c1cncc(C2CC2)c1", "product": "COC(=O)c1c[nH+]cc(C2CC2)c1", "proton_affinity_kj_per_mol": 943.4}
{"substituent": "hydroxymethyl", "molecule": "COC(=O)c1cncc(CO)c1", "product": "COC(=O)c1c[nH+]cc(CO)c1", "proton_affinity_kj_per_mol": 943.5}
{"substituent": "acetamido", "molecule": "COC(=O)c1cncc(NC(C)=O)c1", "product": "COC(=O)c1c[nH+]cc(NC(C)=O)c1", "proton_affinity_kj_per_mol": 946.5}
{"substituent": "amino", "molecule": "COC(=O)c1cncc(N)c1", "product": "COC(=O)c1c[nH+]cc(N)c1", "proton_affinity_kj_per_mol": 946.5}
{"substituent": "tert-butyl", "molecule": "COC(=O)c1cncc(C(C)(C)C)c1", "product": "COC(=O)c1c[nH+]cc(C(C)(C)C)c1", "proton_affinity_kj_per_mol": 947.7}
{"substituent": "benzyl", "molecule": "COC(=O)c1cncc(Cc2ccccc2)c1", "product": "COC(=O)c1c[nH+]cc(Cc2ccccc2)c1", "proton_affinity_kj_per_mol": 948.6}
{"substituent": "aminomethyl", "molecule": "COC(=O)c1cncc(CN)c1", "product": "COC(=O)c1c[nH+]cc(CN)c1", "proton_affinity_kj_per_mol": 949.9}
{"substituent": "dimethylamino", "molecule": "COC(=O)c1cncc(N(C)C)c1", "product": "COC(=O)c1c[nH+]cc(N(C)C)c1", "proton_affinity_kj_per_mol": 966.7}